Isomers, calculated (isolated molecules, 298.15 K, ±1 kJ/mol):

C4H5F4N:

| isomer | ΔH relative to the lowest isomer listed (kJ/mol) |
| --- | --- |
| FC[C@H]1C[N@]1C(F)(F)F | 0.0 |
| FC[C@H]1C[N@@]1C(F)(F)F | 16.2 |

C14H26BrN5O3S:

| isomer | ΔH relative to the lowest isomer listed (kJ/mol) |
| --- | --- |
| C=C[C@]1(Br)N[C@H]2NCC[C@H](NN)C[C@@]2(CO)[C@@H]1S(=O)(=O)NC1CC1 | 0.0 |
| C=C[C@]1(Br)N[C@H]2NCC[C@H](NN)C[C@]2(CO)[C@@H]1S(=O)(=O)NC1CC1 | 29.6 |
| C=C[C@]1(Br)N[C@H]2NCC[C@H](NN)C[C@@]2(CO)[C@H]1S(=O)(=O)NC1CC1 | 37.0 |
| C=C[C@]1(Br)N[C@H]2NCC[C@H](NN)C[C@]2(CO)[C@H]1S(=O)(=O)NC1CC1 | 42.6 |

C11H10OS:

| isomer | ΔH relative to the lowest isomer listed (kJ/mol) |
| --- | --- |
| c1coc([C@H]2C[C@@H]2c2cccs2)c1 | 0.0 |
| c1coc([C@H]2C[C@H]2c2cccs2)c1 | 0.7 |